Bond strengths (computed, isolated molecules, 298.15 K, ±0.4 kcal/mol)

**N#CCC(N)CCCl**

bond	radicals formed	bond dissociation enthalpy (kcal/mol)
C-C	[CH2]C#N + N[CH]CCCl	77.4
C-C	N#CC[CH]N + [CH2]CCl	83.6
C-Cl	[CH2]CC(N)CC#N + [Cl]	85.0
C-N	N#CC[CH]CCCl + [NH2]	88.4
C-C	[CH2]C(N)CC#N + [CH2]Cl	89.8
C-H	N#CC[C](N)CCCl + [H]	93.4
C-H	N#C[CH]C(N)CCCl + [H]	94.7
C-H	N#CCC(N)C[CH]Cl + [H]	97.7
C-H	N#CCC(N)[CH]CCl + [H]	99.7
N-H	N#CCC([NH])CCCl + [H]	102.9
C-C	[C]#N + [CH2]C(N)CCCl	122.2

**NN=CC1CO1**

bond	radicals formed	bond dissociation enthalpy (kcal/mol)
N-N	[NH2] + [N]=CC1CO1	63.8
N-H	[NH]N=CC1CO1 + [H]	90.7
C-H	NN=C[C]1CO1 + [H]	92.4
C-C	[CH]=NN + [CH]1CO1	99.7
C-H	NN=[C]C1CO1 + [H]	102.7
C-H	NN=CC1[CH]O1 + [H]	103.3

**C#CCCSCC#C**

bond	radicals formed	bond dissociation enthalpy (kcal/mol)
C-S	C#CCC[S] + C#C[CH2]	61.6
C-C	C#C[CH2] + C#CCS[CH2]	71.9
C-S	C#CC[CH2] + C#CC[S]	75.9
C-H	C#C[CH]SCCC#C + [H]	82.6
C-H	C#C[CH]CSCC#C + [H]	87.5
C-H	C#CC[CH]SCC#C + [H]	95.1
C-C	C#CCCS[CH2] + [C]#C	116.2
C-C	[C]#C + C#CCSC[CH2]	123.6
C-H	[C]#CCCSCC#C + [H]	133.4
C-H	[C]#CCSCCC#C + [H]	133.5

**COCN=CCl**

bond	radicals formed	bond dissociation enthalpy (kcal/mol)
C-O	C[O] + [CH2]N=CCl	75.7
C-N	[CH2]OC + [N]=CCl	79.6
C-H	CO[CH]N=CCl + [H]	81.4
C-O	[CH3] + [O]CN=CCl	84.4
C-Cl	[CH]=NCOC + [Cl]	87.3
C-H	[CH2]OCN=CCl + [H]	97.3
C-H	COCN=[C]Cl + [H]	100.3

**CC(=N)OCS**

bond	radicals formed	bond dissociation enthalpy (kcal/mol)
C-O	CC(=N)[O] + [CH2]S	74.6
C-S	[CH2]OC(C)=N + [SH]	74.9
S-H	CC(=N)OC[S] + [H]	87.7
C-C	[CH3] + N=[C]OCS	96.1
C-H	[CH2]C(=N)OCS + [H]	96.3
C-H	CC(=N)O[CH]S + [H]	97.0
C-O	C[C]=N + [O]CS	98.0
N-H	CC(=[N])OCS + [H]	98.8

**FC(F)C1CCCO1**

bond	radicals formed	bond dissociation enthalpy (kcal/mol)
C-C	F[CH]F + [CH]1CCCO1	90.6
C-H	FC(F)[C]1CCCO1 + [H]	93.8
C-H	FC(F)C1CC[CH]O1 + [H]	95.4
C-H	FC(F)C1C[CH]CO1 + [H]	98.8
C-H	FC(F)C1[CH]CCO1 + [H]	99.1
C-H	F[C](F)C1CCCO1 + [H]	102.4
C-F	[F] + F[CH]C1CCCO1	121.5

**CC(C)CC=CBr**

bond	radicals formed	bond dissociation enthalpy (kcal/mol)
C-C	C[CH]C + [CH2]C=CBr	72.9
C-Br	[CH]=CCC(C)C + [Br]	81.3
C-H	CC(C)[CH]C=CBr + [H]	85.9
C-C	[CH3] + C[CH]CC=CBr	89.0
C-H	C[C](C)CC=CBr + [H]	97.3
C-C	[CH2]C(C)C + [CH]=CBr	101.1
C-H	[CH2]C(C)CC=CBr + [H]	102.4
C-H	CC(C)C[C]=CBr + [H]	105.8
C-H	CC(C)CC=[C]Br + [H]	108.7

**C#CCC(=O)OCC=O**

bond	radicals formed	bond dissociation enthalpy (kcal/mol)
C-O	C#CCC([O])=O + [CH2]C=O	80.3
C-C	C#CCC(=O)O[CH2] + [CH]=O	81.2
C-C	C#C[CH2] + O=[C]OCC=O	81.6
C-H	C#C[CH]C(=O)OCC=O + [H]	85.9
C-H	C#CCC(=O)O[CH]C=O + [H]	89.3
C-H	C#CCC(=O)OC[C]=O + [H]	89.8
C-O	C#CC[C]=O + [O]CC=O	99.8
C-C	[C]#C + [CH2]C(=O)OCC=O	118.7
C-H	[C]#CCC(=O)OCC=O + [H]	133.8